**Isomers, calculated (gas phase, 298.15 K, ±0.2 kcal/mol)**

C3H7NO2S2

isomer,ΔH relative to the lowest isomer listed (kcal/mol)
CS(=O)(=O)[C@H]1N[C@H]1S,1.2
CS(=O)(=O)[C@H]1N[C@@H]1S,0.0

C8H12O

isomer,ΔH relative to the lowest isomer listed (kcal/mol)
CC(C)(C)/C=C\C=C=O,3.1
CC(C)(C)/C=C/C=C=O,0.0

C7H14FNSi

isomer,ΔH relative to the lowest isomer listed (kcal/mol)
C[Si](C)(C)/C=C\C=N/CF,7.2
C[Si](C)(C)/C=C/C=N\CF,4.5
C[Si](C)(C)/C=C\C=N\CF,2.0
C[Si](C)(C)/C=C/C=N/CF,0.0

C12H21NO

isomer,ΔH relative to the lowest isomer listed (kcal/mol)
CO[C@H]1[C@H]2CCCCC[C@H]2[C@H]2CN[C@@H]21,20.3
CO[C@H]1[C@H]2CCCCC[C@H]2[C@@H]2CN[C@H]21,19.1
CO[C@H]1[C@H]2CCCCC[C@@H]2[C@H]2CN[C@H]21,0.0